Relaxed molecules, calculated positions (Å). Atoms in no particular order

28
C13H13FO
C 0.953 0.337 -1.264
H 2.443 0.391 3.005
C -0.172 0.454 -0.238
H 2.165 1.899 -0.389
C 2.192 0.813 -0.499
C 2.037 0.156 0.869
C -2.495 -0.227 0.436
C -1.456 -0.287 -0.498
H 0.763 0.915 -2.167
H -3.005 -2.275 -2.799
C 0.524 0.097 1.083
C 3.709 1.679 1.945
H 2.330 -0.900 0.785
C 2.755 0.756 2.035
H 4.047 2.065 0.992
C -3.844 -1.624 -0.947
H 1.087 -0.707 -1.554
F -5.001 -2.270 -1.165
H -4.497 -0.859 0.938
C -2.845 -1.702 -1.898
H -2.358 0.335 1.347
C -3.692 -0.897 0.220
C -1.650 -1.027 -1.663
H -0.405 1.522 -0.123
H 4.185 2.072 2.832
O -0.018 -0.175 2.123
H -0.871 -1.082 -2.410
H 3.123 0.548 -0.996

SMILES: C=C[C@@H]1CC[C@@H](c2ccc(F)cc2)C1=O

---

23
C9H9NO3S
C -0.390 -1.223 2.211
C -2.158 1.870 -1.228
H -0.216 -2.562 -0.718
O -2.860 4.020 -1.064
N -2.368 3.076 -0.456
C 2.596 0.573 -0.046
O 1.268 0.293 0.064
H 2.474 -2.568 -0.953
C 2.306 -1.556 -0.630
H -2.481 1.965 -2.251
H -1.901 -2.118 1.065
H 2.884 1.576 0.204
C -0.267 -1.565 -0.278
C 3.280 -0.519 -0.462
C -0.920 -1.659 1.070
S -1.373 -0.696 -1.465
O -2.049 3.095 0.725
C -1.608 0.806 -0.643
H 4.340 -0.580 -0.632
H -0.927 -1.337 3.141
H 0.581 -0.749 2.247
C 1.109 -1.011 -0.298
H -1.318 0.866 0.398

SMILES: C=C[C@@H](S/C=C/[N+](=O)[O-])c1ccco1

---

26
C11H12O3
H 3.472 0.926 3.595
C -2.963 -0.803 -2.314
C -0.620 0.495 0.323
H 1.995 -0.067 1.252
O -0.927 -1.709 -2.272
C 3.750 1.460 2.687
C -0.765 -0.946 0.609
H 1.120 0.456 2.634
C -1.197 -1.346 -3.555
H -2.895 -0.414 -4.536
C -2.427 -0.789 -3.643
H -1.816 -2.725 0.122
O -0.029 -1.551 1.365
H -3.923 -0.442 -1.989
C -2.016 -1.372 -1.525
C -1.927 -1.659 -0.073
C 1.496 0.810 1.670
H -2.853 -1.320 0.396
H 0.386 2.313 0.538
H 4.362 2.323 2.929
C 2.519 1.896 1.937
H 4.321 0.766 2.069
H -1.367 0.941 -0.320
H -0.425 -1.551 -4.273
C 0.371 1.262 0.800
O 2.361 3.041 1.576

SMILES: CC(=O)C/C=C\C(=O)Cc1ccco1

---

18
C5H11NO
H -2.362 0.652 1.652
H -0.799 -1.494 -0.959
H -0.263 -1.158 1.286
H 2.687 0.400 1.338
H 2.942 0.820 -0.372
C 2.655 0.020 0.318
H -0.926 -0.321 -2.270
H 1.089 0.841 -1.492
C -1.483 0.319 1.103
H 3.378 -0.791 0.249
H -0.673 1.020 1.326
C -1.776 0.333 -0.394
H -2.748 -0.122 -0.586
H -1.832 1.373 -0.729
C -0.724 -0.436 -1.205
N 1.330 -0.504 0.051
O -1.163 -0.970 1.586
C 0.669 0.018 -0.900

SMILES: C/N=C/CCCO

---

21
C5H12N2OS
H 1.390 0.681 -1.401
H -1.942 -1.624 -0.451
C -0.022 1.687 1.103
O -0.391 0.708 3.473
S -0.267 0.174 2.093
C -1.132 0.868 -0.762
H 1.631 -0.712 0.922
H -0.526 -2.377 -1.197
H -2.071 0.646 -0.248
C 0.798 -0.184 -1.700
H 0.458 2.452 1.717
C 1.438 -0.394 1.942
C -1.145 -1.481 -1.182
H 1.426 -1.072 -1.656
H -1.369 1.226 -1.770
N -0.332 -0.341 -0.796
N -0.452 1.951 -0.053
H 2.096 0.416 2.249
H 1.534 -1.227 2.635
H -1.595 -1.359 -2.177
H 0.475 -0.038 -2.740

SMILES: CN(C)C/N=C\[S@@](C)=O

---

21
C9H8ClNO2
C -1.439 -0.833 1.215
C 0.469 -1.238 -0.310
O 1.964 1.217 -2.137
O 0.016 -2.306 -0.677
C 0.065 1.002 0.767
C 1.657 0.043 -2.081
C -2.199 -0.021 2.039
C -0.300 -0.332 0.581
H 0.753 -1.567 -2.978
C 1.828 -0.786 -0.813
C -0.700 1.829 1.579
H -3.076 -0.399 2.542
H -1.715 -1.865 1.049
H 2.396 -1.686 -1.042
N 1.137 -0.650 -3.124
Cl -2.768 2.327 3.234
C -1.820 1.306 2.213
H 2.363 -0.181 -0.090
H 0.925 1.415 0.258
H -0.437 2.867 1.722
H 0.884 -0.138 -3.949

SMILES: NC(=O)CC(=O)c1ccc(Cl)cc1